**Computed vibrations (gas phase, harmonic)**

C#Cc1[nH]c(F)nc1Cl, C5H2ClFN2

Harmonic vibrations (cm^-1): 111, 132, 201, 248, 319, 390, 446, 476, 487, 560, 594, 614, 688, 699, 703, 771, 1060, 1116, 1209, 1272, 1388, 1525, 1577, 1626, 2176, 3462, 3672
Zero-point energy: 39.3 kcal/mol
Entropy at 298.15 K (vibrations below 60 cm^-1 counted as 60): 367.8 J/(mol K)
Rotational constants (GHz): 1.922, 1.171, 0.728

C#Cc1[nH]c(OC)c(C(N)=O)c1N, C8H9N3O2

Harmonic vibrations (cm^-1): 53, 63, 86, 105, 146, 156, 181, 212, 248, 252, 264, 338, 379, 381, 389, 419, 442, 470, 509, 550, 576, 607, 613, 666, 697, 700, 705, 737, 794, 868, 1040, 1101, 1174, 1177, 1182, 1215, 1228, 1241, 1342, 1410, 1472, 1503, 1509, 1522, 1543, 1589, 1614, 1636, 1655, 1724, 2146, 3027, 3099, 3174, 3462, 3539, 3605, 3676, 3695, 3749
Zero-point energy: 105.3 kcal/mol
Entropy at 298.15 K (vibrations below 60 cm^-1 counted as 60): 482.0 J/(mol K)
Rotational constants (GHz): 1.048, 0.701, 0.421

C#Cc1[nH]c(Sc2ncncc2NC)nc1OC, C11H11N5OS

Harmonic vibrations (cm^-1): 21, 29, 69, 74, 112, 114, 126, 142, 163, 170, 183, 208, 229, 272, 295, 318, 326, 406, 411, 451, 452, 460, 496, 538, 557, 581, 592, 628, 647, 660, 688, 717, 720, 747, 768, 786, 851, 908, 962, 998, 1061, 1074, 1130, 1153, 1164, 1174, 1186, 1190, 1212, 1214, 1254, 1262, 1324, 1360, 1400, 1421, 1443, 1449, 1475, 1486, 1496, 1501, 1511, 1516, 1528, 1537, 1598, 1609, 1622, 2164, 3009, 3050, 3093, 3126, 3150, 3169, 3194, 3202, 3464, 3512, 3575
Zero-point energy: 135.7 kcal/mol
Entropy at 298.15 K (vibrations below 60 cm^-1 counted as 60): 558.9 J/(mol K)
Rotational constants (GHz): 0.765, 0.205, 0.163

C#Cc1[nH]ccc1NS(=O)(=O)[C@H]1[C@H](OC)CN[C@H]1C#N, C12H14N4O3S

Harmonic vibrations (cm^-1): 5, 31, 34, 69, 86, 115, 124, 140, 148, 156, 172, 185, 203, 227, 276, 282, 295, 332, 365, 382, 393, 434, 444, 472, 500, 532, 541, 554, 564, 592, 595, 619, 639, 658, 686, 696, 704, 748, 784, 819, 870, 880, 895, 917, 931, 962, 977, 1009, 1037, 1072, 1074, 1102, 1118, 1142, 1161, 1169, 1189, 1193, 1198, 1217, 1250, 1273, 1283, 1314, 1326, 1331, 1349, 1368, 1372, 1418, 1423, 1476, 1487, 1493, 1498, 1502, 1503, 1513, 1516, 1617, 2168, 2299, 3011, 3044, 3047, 3065, 3074, 3088, 3145, 3151, 3272, 3290, 3460, 3501, 3521, 3688
Zero-point energy: 164.2 kcal/mol
Entropy at 298.15 K (vibrations below 60 cm^-1 counted as 60): 589.0 J/(mol K)
Rotational constants (GHz): 0.452, 0.285, 0.231

C#Cc1[nH]ccc1NS(=O)(=O)[C@@H]1[C@H](OC)CN[C@H]1C#N, C12H14N4O3S

Harmonic vibrations (cm^-1): 24, 45, 50, 55, 88, 97, 102, 123, 149, 159, 172, 190, 213, 226, 286, 292, 296, 320, 343, 352, 399, 439, 443, 464, 480, 520, 553, 562, 571, 588, 594, 637, 655, 689, 693, 729, 757, 760, 804, 839, 865, 870, 876, 908, 926, 930, 951, 973, 1011, 1052, 1076, 1104, 1112, 1125, 1157, 1170, 1183, 1188, 1212, 1222, 1250, 1272, 1278, 1292, 1318, 1330, 1352, 1371, 1383, 1395, 1433, 1480, 1481, 1487, 1492, 1493, 1504, 1515, 1519, 1614, 2157, 2294, 3013, 3048, 3059, 3079, 3089, 3112, 3133, 3144, 3272, 3292, 3456, 3500, 3531, 3688
Zero-point energy: 164.1 kcal/mol
Entropy at 298.15 K (vibrations below 60 cm^-1 counted as 60): 592.8 J/(mol K)
Rotational constants (GHz): 0.386, 0.316, 0.285

C#Cc1[nH]cnc1B(O)O[Si@](C)(CF)CSC, C9H14BFN2O2SSi

Harmonic vibrations (cm^-1): 17, 27, 32, 41, 55, 57, 84, 101, 113, 132, 139, 152, 164, 172, 184, 198, 216, 248, 250, 262, 344, 364, 374, 433, 542, 566, 587, 611, 612, 627, 642, 669, 671, 680, 681, 699, 722, 732, 756, 781, 792, 816, 847, 861, 871, 954, 974, 985, 1016, 1066, 1094, 1127, 1133, 1175, 1205, 1237, 1252, 1293, 1320, 1346, 1359, 1362, 1417, 1438, 1458, 1462, 1466, 1476, 1479, 1496, 1524, 1585, 2175, 3026, 3036, 3038, 3045, 3084, 3107, 3123, 3127, 3128, 3145, 3262, 3459, 3663, 3793
Zero-point energy: 144.2 kcal/mol
Entropy at 298.15 K (vibrations below 60 cm^-1 counted as 60): 629.6 J/(mol K)
Rotational constants (GHz): 0.543, 0.244, 0.216